**Bond dissociation enthalpy by substituent, computed (isolated molecules, 298.15 K, machine-learned potential, ±0.6 kcal/mol)**

substituent: molecule; product; bond dissociation enthalpy (kcal/mol)
methoxycarbonyl: COC(=O)C1CCN(C(=O)OC)C1; COC(=O)C1C[CH]N(C(=O)OC)C1 + [H]; 92.6
benzyl: COC(=O)N1CCC(Cc2ccccc2)C1; COC(=O)N1[CH]CC(Cc2ccccc2)C1 + [H]; 92.4
tert-butyl: COC(=O)N1CCC(C(C)(C)C)C1; COC(=O)N1[CH]CC(C(C)(C)C)C1 + [H]; 92.2
amino: COC(=O)N1CCC(N)C1; COC(=O)N1[CH]CC(N)C1 + [H]; 92.6
isopropyl: COC(=O)N1CCC(C(C)C)C1; COC(=O)N1[CH]CC(C(C)C)C1 + [H]; 92.1
mercapto: COC(=O)N1CCC(S)C1; COC(=O)N1[CH]CC(S)C1 + [H]; 92.3
methyl: COC(=O)N1CCC(C)C1; COC(=O)N1[CH]CC(C)C1 + [H]; 92.3
acetyl: COC(=O)N1CCC(C(C)=O)C1; COC(=O)N1[CH]CC(C(C)=O)C1 + [H]; 92.6
fluoro: COC(=O)N1CCC(F)C1; COC(=O)N1[CH]CC(F)C1 + [H]; 93.0
hydroxymethyl: COC(=O)N1CCC(CO)C1; COC(=O)N1[CH]CC(CO)C1 + [H]; 92.1
hydroxy: COC(=O)N1CCC(O)C1; COC(=O)N1[CH]CC(O)C1 + [H]; 92.3
methylthio: COC(=O)N1CCC(SC)C1; COC(=O)N1[CH]CC(SC)C1 + [H]; 92.5
aminomethyl: COC(=O)N1CCC(CN)C1; COC(=O)N1[CH]CC(CN)C1 + [H]; 92.3
carbamoyl: COC(=O)N1CCC(C(N)=O)C1; COC(=O)N1[CH]CC(C(N)=O)C1 + [H]; 92.3
H: COC(=O)N1CCCC1; COC(=O)N1[CH]CCC1 + [H]; 92.2
formyl: COC(=O)N1CCC(C=O)C1; COC(=O)N1[CH]CC(C=O)C1 + [H]; 92.9
phenyl: COC(=O)N1CCC(c2ccccc2)C1; COC(=O)N1[CH]CC(c2ccccc2)C1 + [H]; 92.4
methylsulfonyl: COC(=O)N1CCC(S(C)(=O)=O)C1; COC(=O)N1[CH]CC(S(C)(=O)=O)C1 + [H]; 92.8
trifluoromethyl: COC(=O)N1CCC(C(F)(F)F)C1; COC(=O)N1[CH]CC(C(F)(F)F)C1 + [H]; 92.4
acetamido: COC(=O)N1CCC(NC(C)=O)C1; COC(=O)N1[CH]CC(NC(C)=O)C1 + [H]; 92.0
ethyl: CCC1CCN(C(=O)OC)C1; CCC1C[CH]N(C(=O)OC)C1 + [H]; 92.3
cyano: COC(=O)N1CCC(C#N)C1; COC(=O)N1[CH]CC(C#N)C1 + [H]; 92.5
vinyl: C=CC1CCN(C(=O)OC)C1; C=CC1C[CH]N(C(=O)OC)C1 + [H]; 92.4
acetoxy: COC(=O)N1CCC(OC(C)=O)C1; COC(=O)N1[CH]CC(OC(C)=O)C1 + [H]; 92.9
nitro: COC(=O)N1CCC([N+](=O)[O-])C1; COC(=O)N1[CH]CC([N+](=O)[O-])C1 + [H]; 93.4
ethynyl: C#CC1CCN(C(=O)OC)C1; C#CC1C[CH]N(C(=O)OC)C1 + [H]; 92.4
carboxy: COC(=O)N1CCC(C(=O)O)C1; COC(=O)N1[CH]CC(C(=O)O)C1 + [H]; 92.8
cyclopropyl: COC(=O)N1CCC(C2CC2)C1; COC(=O)N1[CH]CC(C2CC2)C1 + [H]; 92.3
dimethylamino: COC(=O)N1CCC(N(C)C)C1; COC(=O)N1[CH]CC(N(C)C)C1 + [H]; 92.1
methoxy: COC(=O)N1CCC(OC)C1; COC(=O)N1[CH]CC(OC)C1 + [H]; 93.2
chloro: COC(=O)N1CCC(Cl)C1; COC(=O)N1[CH]CC(Cl)C1 + [H]; 93.1
bromo: COC(=O)N1CCC(Br)C1; COC(=O)N1[CH]CC(Br)C1 + [H]; 93.2

acetamido: CC(=O)Nc1cccc(NCN(C)C)c1; CC(=O)Nc1[c]ccc(NCN(C)C)c1 + [H]; 114.0
methoxy: COc1cccc(NCN(C)C)c1; COc1[c]ccc(NCN(C)C)c1 + [H]; 113.7
cyclopropyl: CN(C)CNc1cccc(C2CC2)c1; CN(C)CNc1cc[c]c(C2CC2)c1 + [H]; 113.7
trifluoromethyl: CN(C)CNc1cccc(C(F)(F)F)c1; CN(C)CNc1cc[c]c(C(F)(F)F)c1 + [H]; 115.0
dimethylamino: CN(C)CNc1cccc(N(C)C)c1; CN(C)CNc1cc[c]c(N(C)C)c1 + [H]; 112.0
fluoro: CN(C)CNc1cccc(F)c1; CN(C)CNc1cc[c]c(F)c1 + [H]; 115.9
phenyl: CN(C)CNc1cccc(-c2ccccc2)c1; CN(C)CNc1cc[c]c(-c2ccccc2)c1 + [H]; 113.4
acetyl: CC(=O)c1cccc(NCN(C)C)c1; CC(=O)c1[c]ccc(NCN(C)C)c1 + [H]; 112.9
tert-butyl: CN(C)CNc1cccc(C(C)(C)C)c1; CN(C)CNc1cc[c]c(C(C)(C)C)c1 + [H]; 112.2
ethyl: CCc1cccc(NCN(C)C)c1; CCc1[c]ccc(NCN(C)C)c1 + [H]; 113.5
cyano: CN(C)CNc1cccc(C#N)c1; CN(C)CNc1cc[c]c(C#N)c1 + [H]; 115.4
methylsulfonyl: CN(C)CNc1cccc(S(C)(=O)=O)c1; CN(C)CNc1cc[c]c(S(C)(=O)=O)c1 + [H]; 115.6
carboxy: CN(C)CNc1cccc(C(=O)O)c1; CN(C)CNc1cc[c]c(C(=O)O)c1 + [H]; 114.7
ethynyl: C#Cc1cccc(NCN(C)C)c1; C#Cc1[c]ccc(NCN(C)C)c1 + [H]; 114.8
mercapto: CN(C)CNc1cccc(S)c1; CN(C)CNc1cc[c]c(S)c1 + [H]; 113.8
acetoxy: CC(=O)Oc1cccc(NCN(C)C)c1; CC(=O)Oc1[c]ccc(NCN(C)C)c1 + [H]; 115.1
nitro: CN(C)CNc1cccc([N+](=O)[O-])c1; CN(C)CNc1cc[c]c([N+](=O)[O-])c1 + [H]; 116.3
aminomethyl: CN(C)CNc1cccc(CN)c1; CN(C)CNc1cc[c]c(CN)c1 + [H]; 113.5
methoxycarbonyl: COC(=O)c1cccc(NCN(C)C)c1; COC(=O)c1[c]ccc(NCN(C)C)c1 + [H]; 114.5
isopropyl: CC(C)c1cccc(NCN(C)C)c1; CC(C)c1[c]ccc(NCN(C)C)c1 + [H]; 113.2
benzyl: CN(C)CNc1cccc(Cc2ccccc2)c1; CN(C)CNc1cc[c]c(Cc2ccccc2)c1 + [H]; 113.8
hydroxymethyl: CN(C)CNc1cccc(CO)c1; CN(C)CNc1cc[c]c(CO)c1 + [H]; 113.6
chloro: CN(C)CNc1cccc(Cl)c1; CN(C)CNc1cc[c]c(Cl)c1 + [H]; 115.4
methyl: Cc1cccc(NCN(C)C)c1; Cc1[c]ccc(NCN(C)C)c1 + [H]; 113.4
formyl: CN(C)CNc1cccc(C=O)c1; CN(C)CNc1cc[c]c(C=O)c1 + [H]; 114.3
hydroxy: CN(C)CNc1cccc(O)c1; CN(C)CNc1cc[c]c(O)c1 + [H]; 114.4
amino: CN(C)CNc1cccc(N)c1; CN(C)CNc1cc[c]c(N)c1 + [H]; 114.1
methylthio: CSc1cccc(NCN(C)C)c1; CSc1[c]ccc(NCN(C)C)c1 + [H]; 112.8
H: CN(C)CNc1ccccc1; CN(C)CNc1cc[c]cc1 + [H]; 113.1
carbamoyl: CN(C)CNc1cccc(C(N)=O)c1; CN(C)CNc1cc[c]c(C(N)=O)c1 + [H]; 111.8
bromo: CN(C)CNc1cccc(Br)c1; CN(C)CNc1cc[c]c(Br)c1 + [H]; 115.0
vinyl: C=Cc1cccc(NCN(C)C)c1; C=Cc1[c]ccc(NCN(C)C)c1 + [H]; 113.3

ethyl: CCc1cccc(NC(=O)CC(C)=O)c1; CCc1[c]ccc(NC(=O)CC(C)=O)c1 + [H]; 113.2
methylsulfonyl: CC(=O)CC(=O)Nc1cccc(S(C)(=O)=O)c1; CC(=O)CC(=O)Nc1cc[c]c(S(C)(=O)=O)c1 + [H]; 115.1
acetyl: CC(=O)CC(=O)Nc1cccc(C(C)=O)c1; CC(=O)CC(=O)Nc1cc[c]c(C(C)=O)c1 + [H]; 112.8
chloro: CC(=O)CC(=O)Nc1cccc(Cl)c1; CC(=O)CC(=O)Nc1cc[c]c(Cl)c1 + [H]; 115.1
fluoro: CC(=O)CC(=O)Nc1cccc(F)c1; CC(=O)CC(=O)Nc1cc[c]c(F)c1 + [H]; 115.8
carboxy: CC(=O)CC(=O)Nc1cccc(C(=O)O)c1; CC(=O)CC(=O)Nc1cc[c]c(C(=O)O)c1 + [H]; 114.5
carbamoyl: CC(=O)CC(=O)Nc1cccc(C(N)=O)c1; CC(=O)CC(=O)Nc1cc[c]c(C(N)=O)c1 + [H]; 112.1
acetamido: CC(=O)CC(=O)Nc1cccc(NC(C)=O)c1; CC(=O)CC(=O)Nc1cc[c]c(NC(C)=O)c1 + [H]; 114.0
hydroxymethyl: CC(=O)CC(=O)Nc1cccc(CO)c1; CC(=O)CC(=O)Nc1cc[c]c(CO)c1 + [H]; 113.4
methylthio: CSc1cccc(NC(=O)CC(C)=O)c1; CSc1[c]ccc(NC(=O)CC(C)=O)c1 + [H]; 113.9
hydroxy: CC(=O)CC(=O)Nc1cccc(O)c1; CC(=O)CC(=O)Nc1cc[c]c(O)c1 + [H]; 114.8
methyl: CC(=O)CC(=O)Nc1cccc(C)c1; CC(=O)CC(=O)Nc1cc[c]c(C)c1 + [H]; 113.3
aminomethyl: CC(=O)CC(=O)Nc1cccc(CN)c1; CC(=O)CC(=O)Nc1cc[c]c(CN)c1 + [H]; 113.1
ethynyl: C#Cc1cccc(NC(=O)CC(C)=O)c1; C#Cc1[c]ccc(NC(=O)CC(C)=O)c1 + [H]; 114.6
cyclopropyl: CC(=O)CC(=O)Nc1cccc(C2CC2)c1; CC(=O)CC(=O)Nc1cc[c]c(C2CC2)c1 + [H]; 113.1
acetoxy: CC(=O)CC(=O)Nc1cccc(OC(C)=O)c1; CC(=O)CC(=O)Nc1cc[c]c(OC(C)=O)c1 + [H]; 114.3
methoxy: COc1cccc(NC(=O)CC(C)=O)c1; COc1[c]ccc(NC(=O)CC(C)=O)c1 + [H]; 114.0
cyano: CC(=O)CC(=O)Nc1cccc(C#N)c1; CC(=O)CC(=O)Nc1cc[c]c(C#N)c1 + [H]; 115.2
methoxycarbonyl: COC(=O)c1cccc(NC(=O)CC(C)=O)c1; COC(=O)c1[c]ccc(NC(=O)CC(C)=O)c1 + [H]; 114.3
vinyl: C=Cc1cccc(NC(=O)CC(C)=O)c1; C=Cc1[c]ccc(NC(=O)CC(C)=O)c1 + [H]; 113.1
trifluoromethyl: CC(=O)CC(=O)Nc1cccc(C(F)(F)F)c1; CC(=O)CC(=O)Nc1cc[c]c(C(F)(F)F)c1 + [H]; 114.8
formyl: CC(=O)CC(=O)Nc1cccc(C=O)c1; CC(=O)CC(=O)Nc1cc[c]c(C=O)c1 + [H]; 114.1
mercapto: CC(=O)CC(=O)Nc1cccc(S)c1; CC(=O)CC(=O)Nc1cc[c]c(S)c1 + [H]; 113.9
dimethylamino: CC(=O)CC(=O)Nc1cccc(N(C)C)c1; CC(=O)CC(=O)Nc1cc[c]c(N(C)C)c1 + [H]; 111.9
amino: CC(=O)CC(=O)Nc1cccc(N)c1; CC(=O)CC(=O)Nc1cc[c]c(N)c1 + [H]; 113.9
H: CC(=O)CC(=O)Nc1ccccc1; CC(=O)CC(=O)Nc1cc[c]cc1 + [H]; 113.3
nitro: CC(=O)CC(=O)Nc1cccc([N+](=O)[O-])c1; CC(=O)CC(=O)Nc1cc[c]c([N+](=O)[O-])c1 + [H]; 116.2
tert-butyl: CC(=O)CC(=O)Nc1cccc(C(C)(C)C)c1; CC(=O)CC(=O)Nc1cc[c]c(C(C)(C)C)c1 + [H]; 112.0
isopropyl: CC(=O)CC(=O)Nc1cccc(C(C)C)c1; CC(=O)CC(=O)Nc1cc[c]c(C(C)C)c1 + [H]; 112.9
bromo: CC(=O)CC(=O)Nc1cccc(Br)c1; CC(=O)CC(=O)Nc1cc[c]c(Br)c1 + [H]; 114.7